# Computed geometry (gas phase, Å, at the energy minimum)

## CC(=O)N[C@H]1CCC[C@H]2NC[C@H](NC(=O)N3CCCC3)SC[C@H]21, C16H28N4O2S

Rotational constants (GHz): 0.432, 0.109, 0.094

51
CC(=O)N[C@H]1CCC[C@H]2NC[C@H](NC(=O)N3CCCC3)SC[C@H]21 C16H28N4O2S
S 1.567 0.454 0.329
H -1.760 5.919 1.274
H 0.386 -5.295 2.600
H -3.259 5.774 -1.378
C -0.011 1.064 1.006
H 0.392 -2.849 2.929
H 0.159 -1.622 -0.695
C -2.259 5.353 0.483
C 0.504 -2.138 0.202
N -0.240 2.296 0.282
H -3.182 4.951 0.893
H -1.165 6.300 -2.553
C 1.343 -4.449 0.857
H 2.592 -1.604 0.462
H 4.015 -3.184 -2.850
C -2.456 6.195 -0.772
O -1.535 3.143 1.964
C 3.094 -2.983 -3.393
H 2.173 -4.023 1.432
C -0.765 4.573 -1.271
H -1.510 -2.725 0.561
N -1.402 4.274 0.005
H -1.171 3.945 -2.071
C 0.134 -4.642 1.765
C 1.612 -1.287 0.825
H -1.835 -1.159 2.370
C -0.365 -3.299 2.282
H -1.258 -3.435 2.897
O 0.751 -2.793 -2.956
H 0.312 4.409 -1.220
C -1.096 3.235 0.825
H -0.658 -5.140 1.198
H 1.618 -1.350 1.911
H 0.120 1.314 2.055
C -1.119 6.043 -1.497
C 0.973 -3.519 -0.286
C -0.680 -2.314 1.160
H -0.179 2.231 -0.721
H -2.704 7.229 -0.545
H 3.002 -3.618 -0.926
H -1.362 -0.175 -0.145
C 1.863 -3.046 -2.523
H -0.369 6.676 -1.023
H 0.136 -3.958 -0.835
H 1.680 -5.405 0.454
N 2.069 -3.411 -1.231
H 3.149 -1.993 -3.840
N -1.028 -1.042 1.776
H -2.064 0.683 1.229
C -1.199 0.106 0.901
H 2.986 -3.707 -4.197

## CC(=O)N[C@H]1CCC[C@H]2NC[C@H](NC(=O)N3CCCC3)SC[C@@H]21, C16H28N4O2S

Rotational constants (GHz): 0.424, 0.104, 0.090

51
CC(=O)N[C@H]1CCC[C@H]2NC[C@H](NC(=O)N3CCCC3)SC[C@@H]21 C16H28N4O2S
H -3.319 4.324 3.093
C -2.800 -2.289 1.962
H -2.091 -2.001 -0.632
C 3.951 -1.216 -4.334
H 5.730 1.490 -3.424
C 1.964 -1.034 -2.925
C 5.044 -0.203 -4.653
C -0.061 -0.676 -1.623
H -3.519 0.042 4.419
H -3.702 -2.190 1.347
C -2.274 0.489 2.730
N 3.134 -0.499 -3.362
C 3.807 0.662 -2.794
H -4.322 -0.125 2.860
H -3.565 2.173 2.676
C -3.385 -0.313 3.396
H -1.154 1.916 0.814
H -2.968 0.125 0.731
N 1.312 -0.304 -1.947
H 3.353 -1.502 -5.195
H -1.346 0.378 3.295
C 5.234 0.528 -3.325
H -3.915 -2.360 3.811
H 4.692 0.494 -5.415
C -3.084 -1.804 3.376
H 0.612 -1.434 0.262
H 0.404 -2.630 -1.003
C -1.675 -1.492 1.312
H 4.362 -2.128 -3.894
H -0.783 -1.603 1.941
H 3.345 1.592 -3.141
C -2.257 4.251 3.318
O -0.535 2.598 3.390
H -0.531 -1.083 -2.521
N -2.605 1.903 2.797
C -0.971 0.864 0.598
C -0.055 -1.755 -0.539
H 0.033 0.645 0.962
H -2.524 -3.342 1.958
H -2.209 -2.001 4.003
H 1.500 0.683 -1.897
C -2.029 0.006 1.288
S -1.026 0.795 -1.209
C -1.709 2.852 3.180
H -2.081 4.587 4.337
H 3.766 0.645 -1.704
H 5.955 -0.674 -5.016
N -1.340 -2.108 0.037
O 1.522 -2.094 -3.349
H -1.702 4.908 2.652
H 5.819 -0.090 -2.643